Computed bond lengths and angles (isolated molecules, atoms numbered as in the SMILES, hydrogens last):

O=C(c1ccccc1)N1CCC[C@@H]2CCCC[C@@H]2C1

| bond | length (Å) |
| --- | --- |
| O1=C2 | 1.224 |
| C2-C3 | 1.500 |
| C3:C4 | 1.393 |
| C4:C5 | 1.390 |
| C5:C6 | 1.391 |
| C6:C7 | 1.391 |
| C7:C8 | 1.390 |
| C2-N9 | 1.363 |
| N9-C10 | 1.461 |
| C10-C11 | 1.523 |
| C11-C12 | 1.529 |
| C12-C13 | 1.532 |
| C13-C14 | 1.532 |
| C14-C15 | 1.525 |
| C15-C16 | 1.523 |
| C16-C17 | 1.524 |
| C17-C18 | 1.530 |
| C18-C19 | 1.533 |
| C8:C3 | 1.393 |
| C19-N9 | 1.459 |
| C18-C13 | 1.536 |
| C4-H20 | 1.082 |
| C5-H21 | 1.081 |
| C6-H22 | 1.081 |
| C7-H23 | 1.081 |
| C8-H24 | 1.081 |
| C10-H25 | 1.088 |
| C10-H26 | 1.094 |
| C11-H27 | 1.091 |
| C11-H28 | 1.092 |
| C12-H29 | 1.093 |
| C12-H30 | 1.092 |
| C13-H31 | 1.097 |
| C14-H32 | 1.094 |
| C14-H33 | 1.092 |
| C15-H34 | 1.091 |
| C15-H35 | 1.094 |
| C16-H36 | 1.095 |
| C16-H37 | 1.091 |
| C17-H38 | 1.094 |
| C17-H39 | 1.089 |
| C18-H40 | 1.097 |
| C19-H41 | 1.088 |
| C19-H42 | 1.092 |

| angle | value (degrees) |
| --- | --- |
| O1-C2-C3 | 119.3 |
| O1-C2-N9 | 122.7 |
| C3-C2-N9 | 118.0 |
| C2-C3-C4 | 122.1 |
| C2-C3-C8 | 118.1 |
| C4-C3-C8 | 119.6 |
| C3-C4-C5 | 120.2 |
| C4-C5-C6 | 120.1 |
| C5-C6-C7 | 119.9 |
| C6-C7-C8 | 120.1 |
| C7-C8-C3 | 120.2 |
| C2-N9-C10 | 122.7 |
| C2-N9-C19 | 117.5 |
| C10-N9-C19 | 119.8 |

O=C(c1ccccc1)N1CS[C@@H]2CCS[C@H]21

| bond | length (Å) |
| --- | --- |
| O1=C2 | 1.218 |
| C2-C3 | 1.492 |
| C3:C4 | 1.394 |
| C4:C5 | 1.388 |
| C5:C6 | 1.392 |
| C6:C7 | 1.391 |
| C7:C8 | 1.390 |
| C2-N9 | 1.378 |
| N9-C10 | 1.474 |
| C10-S11 | 1.826 |
| S11-C12 | 1.806 |
| C12-C13 | 1.508 |
| C13-C14 | 1.541 |
| C14-S15 | 1.849 |
| S15-C16 | 1.818 |
| C8:C3 | 1.394 |
| C16-N9 | 1.450 |
| C16-C12 | 1.510 |
| C4-H17 | 1.081 |
| C5-H18 | 1.081 |
| C6-H19 | 1.081 |
| C7-H20 | 1.081 |
| C8-H21 | 1.081 |
| C10-H22 | 1.089 |
| C10-H23 | 1.086 |
| C12-H24 | 1.094 |
| C13-H25 | 1.088 |
| C13-H26 | 1.090 |
| C14-H27 | 1.088 |
| C14-H28 | 1.086 |
| C16-H29 | 1.091 |

| angle | value (degrees) |
| --- | --- |
| O1-C2-C3 | 121.8 |
| O1-C2-N9 | 120.8 |
| C3-C2-N9 | 117.4 |
| C2-C3-C4 | 117.9 |
| C2-C3-C8 | 122.1 |
| C4-C3-C8 | 119.9 |
| C3-C4-C5 | 120.0 |
| C4-C5-C6 | 120.0 |
| C5-C6-C7 | 120.0 |
| C6-C7-C8 | 120.0 |
| C7-C8-C3 | 120.0 |
| C2-N9-C10 | 122.7 |
| C2-N9-C16 | 115.9 |
| C10-N9-C16 | 111.5 |